# Bond strengths, calculated (isolated molecules, 298.15 K, machine-learned potential, ±0.6 kcal/mol)

## NC(Br)C(=O)OCc1ccccc1

bond,radicals formed,bond dissociation enthalpy (kcal/mol)
C-Br,N[CH]C(=O)OCc1ccccc1 + bromine atom ([Br]),53.6
C-O,NC(Br)C([O])=O + benzyl radical ([CH2]c1ccccc1),80.1
C-N,amino radical ([NH2]) + O=C([CH]Br)OCc1ccccc1,85.4
C-H,N[C](Br)C(=O)OCc1ccccc1 + hydrogen atom ([H]),86.2
C-H,NC(Br)C(=O)O[CH]c1ccccc1 + hydrogen atom ([H]),86.9
C-C,N[CH]Br + O=[C]OCc1ccccc1,88.5
C-O,NC(Br)[C]=O + [O]Cc1ccccc1,101.8
C-C,[CH2]OC(=O)C(N)Br + phenyl radical ([c]1ccccc1),102.4
N-H,[NH]C(Br)C(=O)OCc1ccccc1 + hydrogen atom ([H]),104.5
C-H,NC(Br)C(=O)OCc1cc[c]cc1 + hydrogen atom ([H]),112.6
C-H,NC(Br)C(=O)OCc1c[c]ccc1 + hydrogen atom ([H]),112.8
C-H,NC(Br)C(=O)OCc1[c]cccc1 + hydrogen atom ([H]),112.9

## CC(C)(C)c1cccc(C=CCC=O)c1

bond,radicals formed,bond dissociation enthalpy (kcal/mol)
C-C,[CH2]C=Cc1cccc(C(C)(C)C)c1 + formyl radical ([CH]=O),63.8
C-H,CC(C)(C)c1cccc(C=C[CH]C=O)c1 + hydrogen atom ([H]),75.3
C-C,methyl radical ([CH3]) + C[C](C)c1cccc(C=CCC=O)c1,75.9
C-H,CC(C)(C)c1cccc(C=CC[C]=O)c1 + hydrogen atom ([H]),88.8
C-C,[CH]=Cc1cccc(C(C)(C)C)c1 + [CH2]C=O,94.4
C-C,tert-butyl radical (C[C](C)C) + O=CCC=Cc1c[c]ccc1,98.2
C-H,[CH2]C(C)(C)c1cccc(C=CCC=O)c1 + hydrogen atom ([H]),102.1
C-H,CC(C)(C)c1cccc([C]=CCC=O)c1 + hydrogen atom ([H]),104.0
C-H,CC(C)(C)c1cccc(C=[C]CC=O)c1 + hydrogen atom ([H]),109.1
C-H,CC(C)(C)c1[c]c(C=CCC=O)ccc1 + hydrogen atom ([H]),110.5
C-H,CC(C)(C)c1[c]ccc(C=CCC=O)c1 + hydrogen atom ([H]),111.7
C-H,CC(C)(C)c1c[c]cc(C=CCC=O)c1 + hydrogen atom ([H]),112.2
C-H,CC(C)(C)c1cc[c]c(C=CCC=O)c1 + hydrogen atom ([H]),112.4
C-C,CC(C)(C)c1c[c]ccc1 + [CH]=CCC=O,116.4

## C=COC(C=CCc1ccccc1)c1ccco1

bond,radicals formed,bond dissociation enthalpy (kcal/mol)
C-O,C=C[O] + [CH](C=CCc1ccccc1)c1ccco1,40.7
C-H,C=CO[C](C=CCc1ccccc1)c1ccco1 + hydrogen atom ([H]),74.8
C-H,C=COC(C=C[CH]c1ccccc1)c1ccco1 + hydrogen atom ([H]),81.6
C-C,C=CO[CH]c1ccco1 + [CH]=CCc1ccccc1,86.9
C-C,[CH2]C=CC(OC=C)c1ccco1 + phenyl radical ([c]1ccccc1),89.4
C-C,[CH]=CC(OC=C)c1ccco1 + benzyl radical ([CH2]c1ccccc1),90.7
C-C,C=CO[CH]C=CCc1ccccc1 + [c]1ccco1,94.3
C-O,vinyl radical ([CH]=C) + [O]C(C=CCc1ccccc1)c1ccco1,101.7
C-H,C=COC(C=[C]Cc1ccccc1)c1ccco1 + hydrogen atom ([H]),109.5
C-H,C=[C]OC(C=CCc1ccccc1)c1ccco1 + hydrogen atom ([H]),109.6
C-H,C=COC([C]=CCc1ccccc1)c1ccco1 + hydrogen atom ([H]),110.5
C-H,C=COC(C=CCc1c[c]ccc1)c1ccco1 + hydrogen atom ([H]),112.5
C-H,C=COC(C=CCc1[c]cccc1)c1ccco1 + hydrogen atom ([H]),112.7
C-H,[CH]=COC(C=CCc1ccccc1)c1ccco1 + hydrogen atom ([H]),112.8
C-H,C=COC(C=CCc1cc[c]cc1)c1ccco1 + hydrogen atom ([H]),112.9
C-H,C=COC(C=CCc1ccccc1)c1cc[c]o1 + hydrogen atom ([H]),119.5
C-H,C=COC(C=CCc1ccccc1)c1c[c]co1 + hydrogen atom ([H]),119.9
C-H,C=COC(C=CCc1ccccc1)c1[c]cco1 + hydrogen atom ([H]),120.2

## CS(=O)(=O)CS(N)(=O)=O

bond,radicals formed,bond dissociation enthalpy (kcal/mol)
C-S,C[S](=O)=O + [CH2]S(N)(=O)=O,72.1
C-S,[CH2]S(C)(=O)=O + N[S](=O)=O,75.4
C-S,methyl radical ([CH3]) + NS(=O)(=O)C[S](=O)=O,75.9
N-S,CS(=O)(=O)C[S](=O)=O + amino radical ([NH2]),82.3
C-H,CS(=O)(=O)[CH]S(N)(=O)=O + hydrogen atom ([H]),103.0
C-H,[CH2]S(=O)(=O)CS(N)(=O)=O + hydrogen atom ([H]),104.9
N-H,CS(=O)(=O)CS([NH])(=O)=O + hydrogen atom ([H]),109.8

## CCCC=Cc1cccc(C(C)(C)C)c1

bond,radicals formed,bond dissociation enthalpy (kcal/mol)
C-C,ethyl radical ([CH2]C) + [CH2]C=Cc1cccc(C(C)(C)C)c1,69.6
C-C,CCCC=Cc1cccc([C](C)C)c1 + methyl radical ([CH3]),76.2
C-H,CC[CH]C=Cc1cccc(C(C)(C)C)c1 + hydrogen atom ([H]),81.2
C-C,methyl radical ([CH3]) + [CH2]CC=Cc1cccc(C(C)(C)C)c1,89.7
C-C,CCCC=Cc1c[c]ccc1 + tert-butyl radical (C[C](C)C),98.1
C-H,C[CH]CC=Cc1cccc(C(C)(C)C)c1 + hydrogen atom ([H]),98.9
C-H,[CH2]CCC=Cc1cccc(C(C)(C)C)c1 + hydrogen atom ([H]),101.2
C-C,[CH2]CC + [CH]=Cc1cccc(C(C)(C)C)c1,101.7
C-H,[CH2]C(C)(C)c1cccc(C=CCCC)c1 + hydrogen atom ([H]),102.1
C-H,CCCC=[C]c1cccc(C(C)(C)C)c1 + hydrogen atom ([H]),104.0
C-H,CCC[C]=Cc1cccc(C(C)(C)C)c1 + hydrogen atom ([H]),107.6
C-H,CCCC=Cc1[c]c(C(C)(C)C)ccc1 + hydrogen atom ([H]),110.5
C-H,CCCC=Cc1cc[c]c(C(C)(C)C)c1 + hydrogen atom ([H]),111.6
C-H,CCCC=Cc1c[c]cc(C(C)(C)C)c1 + hydrogen atom ([H]),112.2
C-H,CCCC=Cc1[c]ccc(C(C)(C)C)c1 + hydrogen atom ([H]),112.3
C-C,[CH]=CCCC + CC(C)(C)c1c[c]ccc1,116.4

## C=C(C)CSC

bond,radicals formed,bond dissociation enthalpy (kcal/mol)
C-S,[CH2]C(=C)C + C[S],61.1
C-S,C=C(C)C[S] + methyl radical ([CH3]),74.7
C-H,C=C(C)[CH]SC + hydrogen atom ([H]),84.0
C-H,[CH2]C(=C)CSC + hydrogen atom ([H]),89.5
C-C,C=[C]C + [CH2]SC,92.1
C-H,[CH2]SCC(=C)C + hydrogen atom ([H]),93.8
C-C,C=[C]CSC + methyl radical ([CH3]),99.8
C-H,[CH]=C(C)CSC + hydrogen atom ([H]),112.2